# Computed conformers of C#CC/C=C\C(=C)CCl (isolated molecules, atoms numbered as in the SMILES, hydrogens last, from a machine-learned potential, ±0.1 kcal/mol)

conformer: shape, relative energy (kcal/mol)
- 1: C2-C3-C4-C5 -102°; C4-C5-C6-C7 45°; C5-C6-C8-Cl9 66°, 0.00
- 2: C2-C3-C4-C5 -102°; C4-C5-C6-C7 45°; C5-C6-C8-Cl9 -65°, 0.30
- 3: C2-C3-C4-C5 -142°; C4-C5-C6-C7 -44°; C5-C6-C8-Cl9 -66°, 0.70
- 4: C2-C3-C4-C5 -83°; C4-C5-C6-C7 176°; C5-C6-C8-Cl9 -79°, 0.70